## Torsional energies, computed (isolated molecules, the rest relaxed at each angle, atoms numbered as in the SMILES, hydrogens last, machine-learned potential, ±0.1 kcal/mol)

### C#CCC[N+](C)(C)[O-]

C3-C4-N5-C6 angle (degrees),torsional energy (kcal/mol)
0,7.3
30,3.7
60,0.0
90,1.1
120,3.8
150,1.2
180,0.0
210,1.2
240,3.8
270,1.1
300,0.0
330,3.7

### Cl/C=C/c1ccc(Cl)cc1

C2-C3-C4-C5 angle (degrees),torsional energy (kcal/mol)
0,0.0
30,0.1
60,1.7
90,3.1
120,1.7
150,0.1
180,0.0
210,0.1
240,1.7
270,3.1
300,1.7
330,0.1

### O=C1CCC[C@@H]1[N+](=O)[O-]

C5-C6-N7-O8 angle (degrees),torsional energy (kcal/mol)
0,1.2
30,1.9
60,0.9
90,0.1
120,0.0
150,0.1
180,1.2
210,1.9
240,0.9
270,0.1
300,0.0
330,0.2

### CC(=C=O)CCl

C1-C2-C5-Cl6 angle (degrees),torsional energy (kcal/mol)
0,5.6
30,2.9
60,0.0
90,0.8
120,3.0
150,2.9
180,2.3
210,2.9
240,3.0
270,0.8
300,0.0
330,2.9

### CSCC(=O)Br

S2-C3-C4-O5 angle (degrees),torsional energy (kcal/mol)
0,0.3
30,0.9
60,1.4
90,0.0
120,0.6
150,1.9
180,3.1
210,1.9
240,0.6
270,0.0
300,1.4
330,0.9